Relaxed molecules, calculated positions (Å). Atoms in the order of the SMILES, hydrogens last

# CSCC(=O)SCOc1ccccc1

Double bond: C4=O5
Aromatic bonds: C9:C10, C9:C14, C10:C11, C11:C12, C12:C13, C13:C14

26
CSCC(=O)SCOc1ccccc1
C -1.93 0.51 -1.61
S -3.08 -0.27 -0.46
C -2.51 -1.99 -0.53
C -1.23 -2.16 0.25
O -1.18 -2.22 1.45
S 0.20 -2.25 -0.81
C 1.54 -2.11 0.41
O 2.33 -0.98 0.19
C 1.77 0.26 0.40
C 2.43 1.32 -0.21
C 1.96 2.62 -0.04
C 0.82 2.85 0.73
C 0.17 1.79 1.34
C 0.64 0.48 1.18
H -2.28 1.53 -1.73
H -1.94 0.01 -2.57
H -0.92 0.54 -1.21
H -2.40 -2.30 -1.56
H -3.29 -2.58 -0.04
H 1.07 -2.15 1.39
H 2.20 -2.96 0.27
H 3.30 1.11 -0.81
H 2.47 3.44 -0.52
H 0.45 3.86 0.86
H -0.71 1.96 1.94
H 0.12 -0.33 1.67

# COC(=O)C(=N)CO

Double bonds: C3=O4, C5=N6

15
COC(=O)C(=N)CO
C -1.11 -1.88 -1.45
O -0.71 -0.65 -0.82
C 0.24 -0.79 0.10
O 0.74 -1.84 0.42
C 0.62 0.53 0.72
N 1.51 0.59 1.63
C -0.05 1.79 0.26
O 0.43 2.91 0.96
H -1.53 -2.55 -0.71
H -0.26 -2.35 -1.93
H -1.86 -1.59 -2.18
H 1.87 -0.35 1.82
H 0.12 1.91 -0.81
H -1.13 1.69 0.40
H 1.10 2.58 1.57

# O=C(O)[C@H]1CC[C@@H]1C(F)F

Double bond: O1=C2

18
O=C(O)[C@H]1CC[C@@H]1C(F)F
O 1.17 1.48 1.78
C 1.47 1.07 0.68
O 2.69 1.24 0.15
C 0.57 0.29 -0.23
C 0.90 -1.21 -0.46
C -0.62 -1.49 -0.40
C -0.80 -0.13 0.32
C -1.99 0.71 -0.03
F -2.06 0.91 -1.37
F -3.13 0.07 0.34
H 3.21 1.73 0.80
H 0.49 0.81 -1.18
H 1.42 -1.63 0.40
H 1.43 -1.46 -1.37
H -0.95 -2.38 0.13
H -1.07 -1.46 -1.39
H -0.75 -0.24 1.40
H -1.98 1.69 0.45

# O=C1N[C@H](Br)[C@H]1CO

Double bond: O1=C2

14
O=C1N[C@H](Br)[C@H]1CO
O -0.64 -2.32 0.12
C -0.04 -1.31 0.35
N 1.30 -1.02 0.44
C 1.13 0.40 0.53
Br 1.86 1.21 2.15
C -0.40 0.17 0.54
C -1.18 0.78 -0.61
O -0.61 0.46 -1.87
H 2.13 -1.58 0.30
H 1.53 0.98 -0.29
H -0.86 0.39 1.50
H -2.22 0.44 -0.55
H -1.18 1.86 -0.54
H -0.82 -0.46 -2.07

# CC#C/C=C(\C)[S@](C)=O

Double bonds: C4=C5, S7=O9
Triple bond: C2#C3

19
CC#C/C=C(\C)[S@](C)=O
C -3.86 0.12 1.33
C -2.51 -0.26 0.93
C -1.40 -0.60 0.61
C -0.09 -1.00 0.22
C 0.94 -0.16 0.12
C 0.93 1.31 0.40
S 2.52 -0.89 -0.29
C 2.71 -0.07 -1.88
O 2.30 -2.32 -0.59
H -4.56 -0.06 0.51
H -4.19 -0.46 2.19
H -3.91 1.18 1.59
H 0.08 -2.05 0.00
H 0.05 1.56 1.00
H 0.89 1.89 -0.52
H 1.82 1.61 0.95
H 1.87 -0.36 -2.52
H 3.65 -0.43 -2.31
H 2.76 1.01 -1.74

# CC(=O)Cc1ncccc1C1CC1

Double bond: C2=O3
Aromatic bonds: C5:N6, C5:C10, N6:C7, C7:C8, C8:C9, C9:C10

26
CC(=O)Cc1ncccc1C1CC1
C -0.93 3.33 -0.14
C -1.20 1.97 -0.72
O -2.32 1.51 -0.79
C 0.01 1.19 -1.20
C 0.66 0.51 -0.02
N 1.61 1.21 0.60
C 2.20 0.67 1.66
C 1.87 -0.58 2.16
C 0.87 -1.29 1.52
C 0.24 -0.76 0.40
C -0.84 -1.48 -0.32
C -0.91 -2.98 -0.32
C -0.51 -2.25 -1.57
H -1.80 3.70 0.39
H -0.05 3.29 0.51
H -0.68 4.01 -0.96
H 0.73 1.87 -1.65
H -0.33 0.46 -1.93
H 2.97 1.27 2.14
H 2.37 -0.97 3.04
H 0.56 -2.26 1.89
H -1.79 -0.96 -0.35
H -0.14 -3.52 0.20
H -1.89 -3.44 -0.29
H 0.53 -2.30 -1.86
H -1.22 -2.21 -2.39